Enthalpies of homolysis, computed (isolated molecules, 298.15 K, some bonds left out, ±0.5 kcal/mol)

Cc1oc(CN)cc1C(N)=O:

bond: radicals formed; enthalpy of homolysis (kcal/mol)
- C-N: [CH2]c1cc(C(N)=O)c(C)o1 + [NH2] (amino radical); 70.4
- C-H: Cc1oc([CH]N)cc1C(N)=O + [H] (hydrogen atom); 80.9
- C-H: [CH2]c1oc(CN)cc1C(N)=O + [H] (hydrogen atom); 86.2
- C-N: Cc1oc(CN)cc1[C]=O + [NH2] (amino radical); 98.4
- N-H: Cc1oc(C[NH])cc1C(N)=O + [H] (hydrogen atom); 101.3
- C-C: Cc1o[c]cc1C(N)=O + [CH2]N; 105.1
- C-C: Cc1[c]cc(CN)o1 + N[C]=O; 108.9
- N-H: Cc1oc(CN)cc1C([NH])=O + [H] (hydrogen atom); 110.8
- C-C: [CH3] (methyl radical) + NCc1cc(C(N)=O)[c]o1; 113.3

COC(=O)N1CCN(CO)CC1:

- C-N: COC(=O)N1CC[N]CC1 + [CH2]O; 82.6
- C-O: [CH3] (methyl radical) + [O]C(=O)N1CCN(CO)CC1; 85.4
- C-O: [CH2]N1CCN(C(=O)OC)CC1 + [OH] (hydroxyl radical); 90.9
- C-H: COC(=O)N1C[CH]N(CO)CC1 + [H] (hydrogen atom); 93.9
- C-H: COC(=O)N1CCN([CH]O)CC1 + [H] (hydrogen atom); 94.1
- C-H: COC(=O)N1[CH]CN(CO)CC1 + [H] (hydrogen atom); 94.3
- C-N: CO[C]=O + OCN1CC[N]CC1; 97.7
- C-O: C[O] (methoxy radical) + O=[C]N1CCN(CO)CC1; 98.0
- C-H: [CH2]OC(=O)N1CCN(CO)CC1 + [H] (hydrogen atom); 99.2
- O-H: COC(=O)N1CCN(C[O])CC1 + [H] (hydrogen atom); 105.1

ONc1ccn(C(F)(F)F)c1:

- N-O: [OH] (hydroxyl radical) + [NH]c1ccn(C(F)(F)F)c1; 47.8
- O-H: [O]Nc1ccn(C(F)(F)F)c1 + [H] (hydrogen atom); 72.7
- N-H: O[N]c1ccn(C(F)(F)F)c1 + [H] (hydrogen atom); 73.0
- C-N: ONC1=C[N]C=C1 + F[C](F)F; 82.2
- C-N: [NH]O + FC(F)(F)n1c[c]cc1; 88.6
- C-H: ONc1[c]n(C(F)(F)F)cc1 + [H] (hydrogen atom); 114.7
- C-H: ONc1[c]cn(C(F)(F)F)c1 + [H] (hydrogen atom); 120.4
- C-H: ONc1c[c]n(C(F)(F)F)c1 + [H] (hydrogen atom); 121.0
- C-F: ONc1ccn([C](F)F)c1 + [F] (fluorine atom); 124.0

CC(=O)CCC(=N)Cc1ccccc1:

- C-C: [CH2]C(C)=O + [CH2]C(=N)Cc1ccccc1; 77.4
- C-C: CC(=O)CC[C]=N + [CH2]c1ccccc1 (benzyl radical); 77.5
- C-C: C[C]=O (acetyl radical) + [CH2]CC(=N)Cc1ccccc1; 85.6
- C-H: CC(=O)CCC(=N)[CH]c1ccccc1 + [H] (hydrogen atom); 85.6
- C-C: [CH3] (methyl radical) + N=C(CC[C]=O)Cc1ccccc1; 85.8
- N-H: CC(=O)CCC(=[N])Cc1ccccc1 + [H] (hydrogen atom); 90.7
- C-C: [CH2]CC(C)=O + N=[C]Cc1ccccc1; 91.4
- C-H: CC(=O)C[CH]C(=N)Cc1ccccc1 + [H] (hydrogen atom); 91.7
- C-H: CC(=O)[CH]CC(=N)Cc1ccccc1 + [H] (hydrogen atom); 92.4
- C-C: [CH2]C(=N)CCC(C)=O + [c]1ccccc1 (phenyl radical); 94.3
- C-H: [CH2]C(=O)CCC(=N)Cc1ccccc1 + [H] (hydrogen atom); 96.9
- C-H: CC(=O)CCC(=N)Cc1[c]cccc1 + [H] (hydrogen atom); 111.9
- C-H: CC(=O)CCC(=N)Cc1cc[c]cc1 + [H] (hydrogen atom); 112.1
- C-H: CC(=O)CCC(=N)Cc1c[c]ccc1 + [H] (hydrogen atom); 112.6

CC(=O)C=CS:

- S-H: CC(=O)C=C[S] + [H] (hydrogen atom); 81.1
- C-C: [CH3] (methyl radical) + O=[C]C=CS; 86.0
- C-S: [CH]=CC(C)=O + [SH] (sulfanyl radical); 89.5
- C-H: [CH2]C(=O)C=CS + [H] (hydrogen atom); 95.8
- C-C: C[C]=O (acetyl radical) + [CH]=CS; 99.1
- C-H: CC(=O)C=[C]S + [H] (hydrogen atom); 106.3
- C-H: CC(=O)[C]=CS + [H] (hydrogen atom); 110.5

CC(=O)CCSC(C)=O:

- C-S: CC(=O)CC[S] + C[C]=O (acetyl radical); 76.3
- C-S: [CH2]CC(C)=O + CC(=O)[S]; 78.4
- C-C: [CH2]C(C)=O + [CH2]SC(C)=O; 79.3
- C-C: C[C]=O (acetyl radical) + [CH2]CSC(C)=O; 83.6
- C-C: CC(=O)CCS[C]=O + [CH3] (methyl radical); 84.5
- C-C: [CH3] (methyl radical) + CC(=O)SCC[C]=O; 85.3
- C-H: CC(=O)[CH]CSC(C)=O + [H] (hydrogen atom); 91.9
- C-H: [CH2]C(=O)CCSC(C)=O + [H] (hydrogen atom); 96.4
- C-H: CC(=O)C[CH]SC(C)=O + [H] (hydrogen atom); 96.5
- C-H: [CH2]C(=O)SCCC(C)=O + [H] (hydrogen atom); 97.0